Calculated positions (Å), a relaxed molecule. Atoms in the order of the SMILES, hydrogens last

C=C[C@H](O/C=C/C1CCC1)c1ccc(Cl)cc1

Bonds of each atom but hydrogen, with their lengths:
C1: C2 1.330, H18 1.080, H19 1.081
C2: C1 1.330, C3 1.504, H20 1.084
C3: C2 1.504, O4 1.425, C11 1.508, H21 1.097
O4: C3 1.425, C5 1.361
C5: O4 1.361, C6 1.335, H22 1.082
C6: C5 1.335, C7 1.486, H23 1.083
C7: C6 1.486, C8 1.550, C10 1.551, H24 1.092
C8: C7 1.550, C9 1.543, H25 1.087, H26 1.090
C9: C8 1.543, C10 1.543, H27 1.090, H28 1.087
C10: C7 1.551, C9 1.543, H29 1.088, H30 1.092
C11: C3 1.508, C12 1.392, C17 1.392
C12: C11 1.392, C13 1.390, H31 1.083
C13: C12 1.390, C14 1.388, H32 1.081
C14: C13 1.388, Cl15 1.731, C16 1.389
Cl15: C14 1.731
C16: C14 1.389, C17 1.390, H33 1.080
C17: C11 1.392, C16 1.390, H34 1.080

Angles: C1–C2–C3 125°, C2–C3–O4 105°, C2–C3–C11 114°, O4–C3–C11 112°, C3–O4–C5 117°, O4–C5–C6 129°, C5–C6–C7 122°, C6–C7–C8 119°, C6–C7–C10 119°, C8–C7–C10 87°, C7–C8–C9 88°, C8–C9–C10 88°, C7–C10–C9 88°, C3–C11–C12 120°, C3–C11–C17 121°, C12–C11–C17 119°, C11–C12–C13 121°, C12–C13–C14 119°, C13–C14–Cl15 119°, C13–C14–C16 121°, Cl15–C14–C16 119°, C14–C16–C17 119°, C11–C17–C16 121°

Positions:
C1 -2.982 -1.318 -2.899
C2 -1.908 -0.534 -2.944
C3 -1.039 -0.178 -1.769
O4 0.298 -0.413 -2.202
C5 1.294 0.150 -1.464
C6 1.196 0.856 -0.335
C7 2.389 1.412 0.354
C8 2.409 2.913 0.741
C9 3.146 2.525 2.040
C10 2.600 1.094 1.857
C11 -1.379 -0.943 -0.515
C12 -2.299 -0.422 0.390
C13 -2.662 -1.132 1.528
C14 -2.083 -2.372 1.759
Cl15 -2.516 -3.263 3.179
C16 -1.159 -2.909 0.872
C17 -0.815 -2.191 -0.268
H18 -3.564 -1.506 -3.789
H19 -3.307 -1.785 -1.980
H20 -1.600 -0.079 -3.878
H21 -1.149 0.895 -1.568
H22 2.252 -0.051 -1.925
H23 0.236 1.027 0.136
H24 3.297 1.166 -0.201
H25 2.887 3.607 0.054
H26 1.398 3.260 0.955
H27 4.227 2.556 1.905
H28 2.888 3.057 2.952
H29 3.240 0.252 2.112
H30 1.636 0.973 2.356
H31 -2.741 0.549 0.206
H32 -3.376 -0.731 2.233
H33 -0.718 -3.874 1.075
H34 -0.096 -2.596 -0.965